Bond strengths of Nc1nccc(B(O)O)n1, calculated (gas phase, 298.15 K, from a machine-learned potential, ±2 kJ/mol)

bond	radicals formed	bond dissociation enthalpy (kJ/mol)
N-H	[NH]c1nccc(B(O)O)n1 + [H]	432
C-H	Nc1n[c]cc(B(O)O)n1 + [H]	445
C-N	[NH2] + OB(O)c1ccn[c]n1	464
C-B	Nc1n[c]ccn1 + O[B]O	475
C-H	Nc1nc[c]c(B(O)O)n1 + [H]	486
O-H	Nc1nccc(B([O])O)n1 + [H]	489
B-O	Nc1nccc([B]O)n1 + [OH]	637